Calculated reaction enthalpies from bond strengths (gas phase, 298.15 K, bond dissociation enthalpies in kJ/mol, machine-learned potential, ±3 kJ/mol)

CC(=O)NCOc1cccc(Cl)c1 + OO (hydrogen peroxide) -> CC(=O)NCOc1cc(O)cc(Cl)c1 + O (water); broken C-H in CC(=O)NCOc1cccc(Cl)c1 471.8, O-O in OO (hydrogen peroxide) 209.5; formed C-O in CC(=O)NCOc1cc(O)cc(Cl)c1 470.1, H-O in O (water) 496.4; ΔH 681.3 - 966.5 = -285.2 kJ/mol